## Calculated bonds broken and formed (gas phase, 298.15 K, bond dissociation enthalpies in kcal/mol, ±0.6 kcal/mol)

C=CC(C)C(=O)NCCc1ccccc1 + [H][H] (hydrogen) -> CCC(=O)NCCc1ccccc1 + C=C (ethylene); broken C-C in C=CC(C)C(=O)NCCc1ccccc1 94.2, H-H in [H][H] (hydrogen) 104.1; formed C-H in CCC(=O)NCCc1ccccc1 93.4, C-H in C=C (ethylene) 110.5; ΔH 198.3 - 203.9 = -5.6 kcal/mol

C=CCC(CO)C(=O)NCC#N + O (water) -> N#CCNC(=O)O + C=CCCCO; broken C-C in C=CCC(CO)C(=O)NCC#N 91.9, O-H in O (water) 118.6; formed C-O in N#CCNC(=O)O 110.2, C-H in C=CCCCO 99.8; ΔH 210.5 - 210.0 = 0.5 kcal/mol

C=CCC(CO)C(=O)NCO + Cl (hydrogen chloride) -> C=CCCl + O=C(CCO)NCO; broken C-C in C=CCC(CO)C(=O)NCO 72.2, Cl-H in Cl (hydrogen chloride) 103.0; formed C-Cl in C=CCCl 69.4, C-H in O=C(CCO)NCO 96.8; ΔH 175.2 - 166.2 = 9.0 kcal/mol